## Bond dissociation enthalpies, calculated (isolated molecules, 298.15 K, ±2 kJ/mol)

### CC(=O)OCC(CO)C(C)C

| bond | radicals formed | bond dissociation enthalpy (kJ/mol) |
| --- | --- | --- |
| O-H | CC(=O)OCC(C[O])C(C)C + [H] | 449 |
| C-H | [CH2]C(C)C(CO)COC(C)=O + [H] | 425 |
| C-O | C[C]=O + CC(C)C(C[O])CO | 425 |
| C-H | CC(=O)O[CH]C(CO)C(C)C + [H] | 417 |
| C-H | [CH2]C(=O)OCC(CO)C(C)C + [H] | 412 |
| C-O | [CH2]C(COC(C)=O)C(C)C + [OH] | 404 |
| C-H | CC(=O)OC[C](CO)C(C)C + [H] | 403 |
| C-H | C[C](C)C(CO)COC(C)=O + [H] | 403 |
| C-C | [CH3] + CC(C)C(CO)CO[C]=O | 398 |
| C-H | CC(=O)OCC([CH]O)C(C)C + [H] | 397 |
| C-O | CC([O])=O + [CH2]C(CO)C(C)C | 381 |
| C-C | [CH2]OC(C)=O + CC(C)[CH]CO | 378 |
| C-C | CC(=O)OC[CH]C(C)C + [CH2]O | 366 |
| C-C | C[CH]C(CO)COC(C)=O + [CH3] | 363 |
| C-C | CC(=O)OC[CH]CO + C[CH]C | 361 |

### CC(=O)OCC(CO)c1ccco1

| bond | radicals formed | bond dissociation enthalpy (kJ/mol) |
| --- | --- | --- |
| C-H | CC(=O)OCC(CO)c1cc[c]o1 + [H] | 502 |
| C-H | CC(=O)OCC(CO)c1c[c]co1 + [H] | 501 |
| C-H | CC(=O)OCC(CO)c1[c]cco1 + [H] | 501 |
| C-C | CC(=O)OC[CH]CO + [c]1ccco1 | 466 |
| O-H | CC(=O)OCC(C[O])c1ccco1 + [H] | 448 |
| C-O | C[C]=O + [O]CC(CO)c1ccco1 | 425 |
| C-H | CC(=O)O[CH]C(CO)c1ccco1 + [H] | 419 |
| C-H | [CH2]C(=O)OCC(CO)c1ccco1 + [H] | 412 |
| C-O | [CH2]C(COC(C)=O)c1ccco1 + [OH] | 406 |
| C-H | CC(=O)OCC([CH]O)c1ccco1 + [H] | 404 |
| C-C | [CH3] + O=[C]OCC(CO)c1ccco1 | 400 |
| C-O | CC([O])=O + [CH2]C(CO)c1ccco1 | 381 |
| C-H | CC(=O)OC[C](CO)c1ccco1 + [H] | 353 |
| C-C | [CH2]OC(C)=O + OC[CH]c1ccco1 | 320 |
| C-C | CC(=O)OC[CH]c1ccco1 + [CH2]O | 307 |

### CC(=O)OCCCO

| bond | radicals formed | bond dissociation enthalpy (kJ/mol) |
| --- | --- | --- |
| O-H | CC(=O)OCCC[O] + [H] | 451 |
| C-O | C[C]=O + [O]CCCO | 428 |
| C-H | CC(=O)OC[CH]CO + [H] | 422 |
| C-H | CC(=O)O[CH]CCO + [H] | 421 |
| C-H | [CH2]C(=O)OCCCO + [H] | 412 |
| C-O | [CH2]CCOC(C)=O + [OH] | 408 |
| C-H | CC(=O)OCC[CH]O + [H] | 404 |
| C-C | [CH3] + O=[C]OCCCO | 399 |
| C-C | [CH2]OC(C)=O + [CH2]CO | 388 |
| C-O | CC([O])=O + [CH2]CCO | 387 |
| C-C | [CH2]COC(C)=O + [CH2]O | 379 |